Bond strengths (calculated, gas phase, 298.15 K, some bonds left out, ±1.9 kJ/mol):

CSCC(C)C(C)(C)C:

{"bond": "C-S", "radicals_formed": "methyl radical ([CH3]) + CC(C[S])C(C)(C)C", "bond_dissociation_enthalpy_kj_per_mol": 306.2}
{"bond": "C-S", "radicals_formed": "C[S] + [CH2]C(C)C(C)(C)C", "bond_dissociation_enthalpy_kj_per_mol": 302.9}
{"bond": "C-C", "radicals_formed": "[CH2]SC + C[CH]C(C)(C)C", "bond_dissociation_enthalpy_kj_per_mol": 329.8}
{"bond": "C-C", "radicals_formed": "CSC[CH]C(C)(C)C + methyl radical ([CH3])", "bond_dissociation_enthalpy_kj_per_mol": 356.2}
{"bond": "C-C", "radicals_formed": "C[CH]CSC + tert-butyl radical (C[C](C)C)", "bond_dissociation_enthalpy_kj_per_mol": 339.9}
{"bond": "C-C", "radicals_formed": "CSCC(C)[C](C)C + methyl radical ([CH3])", "bond_dissociation_enthalpy_kj_per_mol": 358.0}
{"bond": "C-H", "radicals_formed": "[CH2]SCC(C)C(C)(C)C + hydrogen atom ([H])", "bond_dissociation_enthalpy_kj_per_mol": 389.7}
{"bond": "C-H", "radicals_formed": "CS[CH]C(C)C(C)(C)C + hydrogen atom ([H])", "bond_dissociation_enthalpy_kj_per_mol": 383.5}
{"bond": "C-H", "radicals_formed": "CSC[C](C)C(C)(C)C + hydrogen atom ([H])", "bond_dissociation_enthalpy_kj_per_mol": 396.5}
{"bond": "C-H", "radicals_formed": "[CH2]C(CSC)C(C)(C)C + hydrogen atom ([H])", "bond_dissociation_enthalpy_kj_per_mol": 424.0}
{"bond": "C-H", "radicals_formed": "[CH2]C(C)(C)C(C)CSC + hydrogen atom ([H])", "bond_dissociation_enthalpy_kj_per_mol": 425.7}

C=C=C[Si](C)(C)C:

{"bond": "C-Si", "radicals_formed": "[CH]=C=C + C[Si](C)C", "bond_dissociation_enthalpy_kj_per_mol": 354.4}
{"bond": "C-Si", "radicals_formed": "C=C=C[Si](C)C + methyl radical ([CH3])", "bond_dissociation_enthalpy_kj_per_mol": 382.7}
{"bond": "C-H", "radicals_formed": "[CH]=C=C[Si](C)(C)C + hydrogen atom ([H])", "bond_dissociation_enthalpy_kj_per_mol": 381.3}
{"bond": "C-H", "radicals_formed": "C=C=[C][Si](C)(C)C + hydrogen atom ([H])", "bond_dissociation_enthalpy_kj_per_mol": 348.6}
{"bond": "C-H", "radicals_formed": "[CH2][Si](C)(C)C=C=C + hydrogen atom ([H])", "bond_dissociation_enthalpy_kj_per_mol": 425.3}

NCn1ccc(=O)cc1:

{"bond": "C-N", "radicals_formed": "amino radical ([NH2]) + [CH2]n1ccc(=O)cc1", "bond_dissociation_enthalpy_kj_per_mol": 342.7}
{"bond": "C-N", "radicals_formed": "[CH2]N + O=C1C=C[N]C=C1", "bond_dissociation_enthalpy_kj_per_mol": 301.2}
{"bond": "N-H", "radicals_formed": "[NH]Cn1ccc(=O)cc1 + hydrogen atom ([H])", "bond_dissociation_enthalpy_kj_per_mol": 431.2}
{"bond": "C-H", "radicals_formed": "N[CH]n1ccc(=O)cc1 + hydrogen atom ([H])", "bond_dissociation_enthalpy_kj_per_mol": 386.1}
{"bond": "C-H", "radicals_formed": "NCn1[c]cc(=O)cc1 + hydrogen atom ([H])", "bond_dissociation_enthalpy_kj_per_mol": 465.8}
{"bond": "C-H", "radicals_formed": "NCn1c[c]c(=O)cc1 + hydrogen atom ([H])", "bond_dissociation_enthalpy_kj_per_mol": 483.9}

C#Cc1nc(F)co1:

{"bond": "C-C", "radicals_formed": "[C]#C + Fc1co[c]n1", "bond_dissociation_enthalpy_kj_per_mol": 602.2}
{"bond": "C-F", "radicals_formed": "C#Cc1n[c]co1 + fluorine atom ([F])", "bond_dissociation_enthalpy_kj_per_mol": 540.3}
{"bond": "C-H", "radicals_formed": "[C]#Cc1nc(F)co1 + hydrogen atom ([H])", "bond_dissociation_enthalpy_kj_per_mol": 550.1}
{"bond": "C-H", "radicals_formed": "C#Cc1nc(F)[c]o1 + hydrogen atom ([H])", "bond_dissociation_enthalpy_kj_per_mol": 516.7}

Sc1cc(Br)n[nH]1:

{"bond": "C-S", "radicals_formed": "sulfanyl radical ([SH]) + Brc1c[c][nH]n1", "bond_dissociation_enthalpy_kj_per_mol": 393.7}
{"bond": "C-Br", "radicals_formed": "Sc1c[c]n[nH]1 + bromine atom ([Br])", "bond_dissociation_enthalpy_kj_per_mol": 352.7}
{"bond": "S-H", "radicals_formed": "[S]c1cc(Br)n[nH]1 + hydrogen atom ([H])", "bond_dissociation_enthalpy_kj_per_mol": 320.9}
{"bond": "C-H", "radicals_formed": "Sc1[c]c(Br)n[nH]1 + hydrogen atom ([H])", "bond_dissociation_enthalpy_kj_per_mol": 512.3}
{"bond": "N-H", "radicals_formed": "SC1=CC(Br)=N[N]1 + hydrogen atom ([H])", "bond_dissociation_enthalpy_kj_per_mol": 406.9}

CN(C)CC(N)C#N:

{"bond": "C-N", "radicals_formed": "methyl radical ([CH3]) + C[N]CC(N)C#N", "bond_dissociation_enthalpy_kj_per_mol": 324.3}
{"bond": "C-N", "radicals_formed": "C[N]C + [CH2]C(N)C#N", "bond_dissociation_enthalpy_kj_per_mol": 339.3}
{"bond": "C-C", "radicals_formed": "[CH2]N(C)C + N#C[CH]N", "bond_dissociation_enthalpy_kj_per_mol": 276.5}
{"bond": "C-N", "radicals_formed": "CN(C)C[CH]C#N + amino radical ([NH2])", "bond_dissociation_enthalpy_kj_per_mol": 326.2}
{"bond": "C-C", "radicals_formed": "CN(C)C[CH]N + [C]#N", "bond_dissociation_enthalpy_kj_per_mol": 460.9}
{"bond": "C-H", "radicals_formed": "[CH2]N(C)CC(N)C#N + hydrogen atom ([H])", "bond_dissociation_enthalpy_kj_per_mol": 389.6}
{"bond": "C-H", "radicals_formed": "CN(C)[CH]C(N)C#N + hydrogen atom ([H])", "bond_dissociation_enthalpy_kj_per_mol": 386.6}
{"bond": "C-H", "radicals_formed": "CN(C)C[C](N)C#N + hydrogen atom ([H])", "bond_dissociation_enthalpy_kj_per_mol": 336.0}
{"bond": "N-H", "radicals_formed": "CN(C)CC([NH])C#N + hydrogen atom ([H])", "bond_dissociation_enthalpy_kj_per_mol": 428.2}

OOC=CCBr:

{"bond": "O-O", "radicals_formed": "hydroxyl radical ([OH]) + [O]C=CCBr", "bond_dissociation_enthalpy_kj_per_mol": 80.1}
{"bond": "C-O", "radicals_formed": "[O]O + [CH]=CCBr", "bond_dissociation_enthalpy_kj_per_mol": 347.9}
{"bond": "C-C", "radicals_formed": "[CH]=COO + [CH2]Br", "bond_dissociation_enthalpy_kj_per_mol": 431.7}
{"bond": "C-Br", "radicals_formed": "[CH2]C=COO + bromine atom ([Br])", "bond_dissociation_enthalpy_kj_per_mol": 233.5}
{"bond": "O-H", "radicals_formed": "[O]OC=CCBr + hydrogen atom ([H])", "bond_dissociation_enthalpy_kj_per_mol": 367.1}
{"bond": "C-H", "radicals_formed": "OOC=[C]CBr + hydrogen atom ([H])", "bond_dissociation_enthalpy_kj_per_mol": 463.9}
{"bond": "C-H", "radicals_formed": "OOC=C[CH]Br + hydrogen atom ([H])", "bond_dissociation_enthalpy_kj_per_mol": 359.9}

COCC(=O)NCO:

{"bond": "C-O", "radicals_formed": "methyl radical ([CH3]) + [O]CC(=O)NCO", "bond_dissociation_enthalpy_kj_per_mol": 351.9}
{"bond": "C-O", "radicals_formed": "methoxy radical (C[O]) + [CH2]C(=O)NCO", "bond_dissociation_enthalpy_kj_per_mol": 345.4}
{"bond": "C-C", "radicals_formed": "[CH2]OC + O=[C]NCO", "bond_dissociation_enthalpy_kj_per_mol": 361.9}
{"bond": "C-N", "radicals_formed": "COC[C]=O + [NH]CO", "bond_dissociation_enthalpy_kj_per_mol": 418.3}
{"bond": "C-N", "radicals_formed": "COCC([NH])=O + [CH2]O", "bond_dissociation_enthalpy_kj_per_mol": 423.8}
{"bond": "C-O", "radicals_formed": "[CH2]NC(=O)COC + hydroxyl radical ([OH])", "bond_dissociation_enthalpy_kj_per_mol": 386.4}
{"bond": "C-H", "radicals_formed": "[CH2]OCC(=O)NCO + hydrogen atom ([H])", "bond_dissociation_enthalpy_kj_per_mol": 406.9}
{"bond": "C-H", "radicals_formed": "CO[CH]C(=O)NCO + hydrogen atom ([H])", "bond_dissociation_enthalpy_kj_per_mol": 371.2}
{"bond": "N-H", "radicals_formed": "COCC(=O)[N]CO + hydrogen atom ([H])", "bond_dissociation_enthalpy_kj_per_mol": 470.0}
{"bond": "C-H", "radicals_formed": "COCC(=O)N[CH]O + hydrogen atom ([H])", "bond_dissociation_enthalpy_kj_per_mol": 386.2}
{"bond": "O-H", "radicals_formed": "COCC(=O)NC[O] + hydrogen atom ([H])", "bond_dissociation_enthalpy_kj_per_mol": 449.8}